# Tautomers (calculated, gas phase, 298.15 K, from a machine-learned potential, ±0.02 eV)

tautomer A: tautomer B | ΔH (A to B) (eV) | ΔG (A to B) (eV) | B at equilibrium (%)
CCc1cc(C(=O)O)n[nH]1: CCc1cc(C(=O)O)[nH]n1 | -0.053 | -0.056 | 90
CCc1cc(C(=O)O)n[nH]1: CCC1=CC(C(=O)O)N=N1 | 1.286 | 1.282 | <1
CCc1cc(C(=O)O)n[nH]1: CCC1=CC(=C(O)O)N=N1 | 1.328 | 1.338 | <1
CCc1cc(C(=O)OC)n[nH]1: CCc1cc(C(=O)OC)[nH]n1 | -0.114 | -0.111 | 99
CCc1cc(C(=O)OC)n[nH]1: CCC1=CC(C(=O)OC)N=N1 | 1.231 | 1.226 | <1
CCc1cc(C(=O)OC)n[nH]1: CCC1=CC(=C(O)OC)N=N1 | 1.285 | 1.301 | <1
CCc1cc(C2CC2)[nH]n1: CCc1cc(C2CC2)n[nH]1 | -0.013 | -0.009 | 59